**Conformers, computed (gas phase, atoms numbered as in the SMILES, hydrogens last, machine-learned potential, ±0.004 eV)**

C=C(OC)[C@@H]1CCN(C)[C@@H]2COCS[C@H]21

conformer	shape	energy above the lowest (eV)
1	C1-C2-O3-C4 -3°; C1-C2-C5-C6 -116°; C2 on C5 equatorial; C9 on N8 equatorial; C11 on C10 equatorial; S14 on C15 equatorial; N8 on C10 equatorial; C5 on C15 equatorial	0.000
2	C1-C2-O3-C4 0°; C1-C2-C5-C6 101°; C2 on C5 equatorial; C9 on N8 equatorial; C11 on C10 equatorial; S14 on C15 equatorial; N8 on C10 equatorial; C5 on C15 equatorial	0.085
3	C1-C2-O3-C4 -3°; C1-C2-C5-C6 -115°; C2 on C5 equatorial; C9 on N8 axial; C11 on C10 equatorial; S14 on C15 equatorial; N8 on C10 equatorial; C5 on C15 equatorial	0.089
4	C1-C2-O3-C4 0°; C1-C2-C5-C6 105°; C2 on C5 equatorial; C9 on N8 axial; C11 on C10 equatorial; S14 on C15 equatorial; N8 on C10 equatorial; C5 on C15 equatorial	0.169

C=C(OC)N1CN[C@@H](C(=O)N[C@@H]2CCO2)[C@@]1(N)NO

conformer	shape	energy above the lowest (eV)
1	C1-C2-O3-C4 5°; C1-C2-N5-C6 -2°; N7-C8-C9-O10 161°; C8-C9-N11-C12 178°; C9-N11-C12-C13 -83°; hydrogen bond N18-H···O10 2.21 Å	0.000
2	C1-C2-O3-C4 0°; C1-C2-N5-C6 14°; N7-C8-C9-O10 19°; C8-C9-N11-C12 -165°; C9-N11-C12-C13 -103°; hydrogen bond O19-H···O10 2.15 Å	0.053
3	C1-C2-O3-C4 -1°; C1-C2-N5-C6 13°; N7-C8-C9-O10 31°; C8-C9-N11-C12 11°; C9-N11-C12-C13 -158°; hydrogen bond O19-H···O10 2.02 Å	0.100
4	C1-C2-O3-C4 10°; C1-C2-N5-C6 -9°; N7-C8-C9-O10 -144°; C8-C9-N11-C12 170°; C9-N11-C12-C13 -101°; hydrogen bond O19-H···O10 2.04 Å	0.162
5	C1-C2-O3-C4 9°; C1-C2-N5-C6 -10°; N7-C8-C9-O10 -38°; C8-C9-N11-C12 -176°; C9-N11-C12-C13 -76°	0.263

C=C(OC)N1CN[C@@H](C(=O)N[C@@H]2CCO2)[C@]1(N)NO

conformer	shape	energy above the lowest (eV)
1	C1-C2-O3-C4 -14°; C1-C2-N5-C6 -14°; N7-C8-C9-O10 -13°; C8-C9-N11-C12 -161°; C9-N11-C12-C13 -165°	0.000
2	C1-C2-O3-C4 1°; C1-C2-N5-C6 16°; N7-C8-C9-O10 22°; C8-C9-N11-C12 16°; C9-N11-C12-C13 -156°	0.068
3	C1-C2-O3-C4 -3°; C1-C2-N5-C6 167°; N7-C8-C9-O10 -166°; C8-C9-N11-C12 -176°; C9-N11-C12-C13 -142°	0.075
4	C1-C2-O3-C4 -1°; C1-C2-N5-C6 -19°; N7-C8-C9-O10 164°; C8-C9-N11-C12 176°; C9-N11-C12-C13 45°; hydrogen bond N11-H···N7 2.06 Å; hydrogen bond N17-H···O10 1.92 Å	0.092
5	C1-C2-O3-C4 5°; C1-C2-N5-C6 -5°; N7-C8-C9-O10 152°; C8-C9-N11-C12 -169°; C9-N11-C12-C13 -150°; hydrogen bond N17-H···O10 2.14 Å	0.095

C=C(OC)N1CN[C@@H](C(=O)N[C@H]2CCO2)[C@]1(N)NO

conformer	shape	energy above the lowest (eV)
1	C1-C2-O3-C4 4°; C1-C2-N5-C6 -3°; N7-C8-C9-O10 34°; C8-C9-N11-C12 -178°; C9-N11-C12-C13 131°; hydrogen bond O19-H···N17 2.06 Å	0.000
2	C1-C2-O3-C4 1°; C1-C2-N5-C6 174°; N7-C8-C9-O10 33°; C8-C9-N11-C12 -177°; C9-N11-C12-C13 130°; hydrogen bond O19-H···N17 2.04 Å	0.160
3	C1-C2-O3-C4 1°; C1-C2-N5-C6 15°; N7-C8-C9-O10 143°; C8-C9-N11-C12 175°; C9-N11-C12-C13 149°; hydrogen bond N17-H···O10 2.16 Å	0.168
4	C1-C2-O3-C4 3°; C1-C2-N5-C6 1°; N7-C8-C9-O10 160°; C8-C9-N11-C12 176°; C9-N11-C12-C13 139°	0.190
5	C1-C2-O3-C4 -7°; C1-C2-N5-C6 123°; N7-C8-C9-O10 152°; C8-C9-N11-C12 177°; C9-N11-C12-C13 143°; hydrogen bond N18-H···O10 2.24 Å	0.277

C=C(OC)O/N=C/[C@H]1C[C@@H](OC(=O)c2ccc3ccccc3c2)C1

conformer	shape	energy above the lowest (eV)
1	C1-C2-O3-C4 2°; C1-C2-O5-N6 3°; C2-O5-N6-C7 -180°; N6-C7-C8-C9 12°; C9-C10-O11-C12 174°	0.000
2	C1-C2-O3-C4 0°; C1-C2-O5-N6 -1°; C2-O5-N6-C7 180°; N6-C7-C8-C9 3°; C9-C10-O11-C12 -78°	0.018
3	C1-C2-O3-C4 -3°; C1-C2-O5-N6 123°; C2-O5-N6-C7 159°; N6-C7-C8-C9 -2°; C9-C10-O11-C12 174°	0.091
4	C1-C2-O3-C4 -128°; C1-C2-O5-N6 7°; C2-O5-N6-C7 -178°; N6-C7-C8-C9 125°; C9-C10-O11-C12 -74°	0.099
5	C1-C2-O3-C4 128°; C1-C2-O5-N6 -9°; C2-O5-N6-C7 174°; N6-C7-C8-C9 130°; C9-C10-O11-C12 -75°	0.104

C=C(OC)O/N=C/[C@H]1C[C@H](OC(=O)c2ccc3ccccc3c2)C1

conformer	shape	energy above the lowest (eV)
1	C1-C2-O3-C4 -7°; C1-C2-O5-N6 125°; C2-O5-N6-C7 171°; N6-C7-C8-C9 6°; C9-C10-O11-C12 -174°	0.000
2	C1-C2-O3-C4 6°; C1-C2-O5-N6 -124°; C2-O5-N6-C7 -167°; N6-C7-C8-C9 -101°; C9-C10-O11-C12 77°	0.001
3	C1-C2-O3-C4 6°; C1-C2-O5-N6 -123°; C2-O5-N6-C7 -172°; N6-C7-C8-C9 5°; C9-C10-O11-C12 -175°	0.004
4	C1-C2-O3-C4 7°; C1-C2-O5-N6 -122°; C2-O5-N6-C7 -174°; N6-C7-C8-C9 3°; C9-C10-O11-C12 -178°	0.005
5	C1-C2-O3-C4 -7°; C1-C2-O5-N6 126°; C2-O5-N6-C7 171°; N6-C7-C8-C9 6°; C9-C10-O11-C12 -177°	0.005